**Enthalpies of homolysis of CCC(N)C(=O)OCCN, calculated (isolated molecules, 298.15 K, some bonds left out, ±0.02 eV)**

bond: radicals formed; enthalpy of homolysis (eV)
C-H: [CH2]CC(N)C(=O)OCCN + hydrogen atom, [H]; 4.399
N-H: CCC([NH])C(=O)OCCN + hydrogen atom, [H]; 4.389
N-H: CCC(N)C(=O)OCC[NH] + hydrogen atom, [H]; 4.380
C-H: CCC(N)C(=O)O[CH]CN + hydrogen atom, [H]; 4.332
C-H: C[CH]C(N)C(=O)OCCN + hydrogen atom, [H]; 4.327
C-O: CCC(N)[C]=O + NCC[O]; 4.309
C-C: methyl radical, [CH3] + [CH2]C(N)C(=O)OCCN; 3.938
C-H: CCC(N)C(=O)OC[CH]N + hydrogen atom, [H]; 3.875
C-N: [CH2]COC(=O)C(N)CC + amino radical, [NH2]; 3.777
C-C: CC[CH]N + NCCO[C]=O; 3.760
C-C: [CH2]OC(=O)C(N)CC + [CH2]N; 3.601
C-N: CC[CH]C(=O)OCCN + amino radical, [NH2]; 3.493
C-H: CC[C](N)C(=O)OCCN + hydrogen atom, [H]; 3.486
C-C: ethyl radical, [CH2]C + N[CH]C(=O)OCCN; 3.058